Electron affinities of radicals, calculated (isolated molecules, 298.15 K, ±2 kJ/mol):

| radical | anion | electron affinity (kJ/mol) |
| --- | --- | --- |
| [NH]NC1CCCCC1N | [NH-]NC1CCCCC1N | 29.7 |
| N[N]C1CCCCC1N | N[N-]C1CCCCC1N | 29.9 |
| C[N]Nc1nnon1 | C[N-]Nc1nnon1 | 110.1 |
| [NH]C1CCCCC1NN | [NH-]C1CCCCC1NN | 115.1 |
| C=Cc1cnccc1C(C)(C)C[N]CC1CCCC(C(C)C)C1 | C=Cc1cnccc1C(C)(C)C[N-]CC1CCCC(C(C)C)C1 | 130.6 |
| CN[N]c1nnon1 | CN[N-]c1nnon1 | 180.8 |
| CP(C)C[CH]C=O | CP(C)C[CH-]C=O | 188.1 |
| O=[N+]([O-])c1cccc(CC[S])c1 | O=[N+]([O-])c1cccc(CC[S-])c1 | 243.0 |
| CC(=O)CC(=O)N=C[CH]C(=O)O | CC(=O)CC(=O)N=C[CH-]C(=O)O | 333.9 |
| CC(=O)[CH]C(=O)N=CCC(=O)O | CC(=O)[CH-]C(=O)N=CCC(=O)O | 348.4 |
| O=[N+]([O-])C[N]S(=O)(=O)c1ccccc1 | O=[N+]([O-])C[N-]S(=O)(=O)c1ccccc1 | 383.3 |
| CC(=O)CC(=O)N=CCC([O])=O | CC(=O)CC(=O)N=CCC(=O)[O-] | 395.3 |